## Computed enthalpies of isomers (isolated molecules, 298.15 K)

### C9H11FN4O4S2 (±0.3 kcal/mol)

isomer	relative enthalpy (kcal/mol)
O=[N+]([O-])[C@@H]1C[C@@H](NS(=O)(=O)c2ncncc2F)CCS1	0.0
O=[N+]([O-])[C@@H]1C[C@H](NS(=O)(=O)c2ncncc2F)CCS1	0.0

### C7H6N2O (±0.2 kcal/mol)

isomer	relative enthalpy (kcal/mol)
C#CC/C=N\C(=O)CC#N	0.3
C#CC/C=N/C(=O)CC#N	0.0

### C10H13NO (±0.5 kcal/mol)

isomer	relative enthalpy (kcal/mol)
CO[C@@H]1C[N@@]1Cc1ccccc1	30.9
CC(=O)[C@@H]1C=CCC[C@H]1CC#N	0.0

### C10H14O2Si (±0.2 kcal/mol)

isomer	relative enthalpy (kcal/mol)
COc1ccc(CO/C=C\[SiH3])cc1	1.5
COc1ccc(CO/C=C/[SiH3])cc1	0.0

### C9H21FN2O2S2Si (±0.3 kcal/mol)

isomer	relative enthalpy (kcal/mol)
CO[C@@H](F)[Si@@](C)(CNN)[C@@H]1CS[C@@H](O)C[C@H]1S	3.5
CO[C@@H](F)[Si@](C)(CNN)[C@@H]1CS[C@@H](O)C[C@@H]1S	2.4
CO[C@@H](F)[Si@@](C)(CNN)[C@H]1CS[C@H](O)C[C@H]1S	1.3
CO[C@@H](F)[Si@@](C)(CNN)[C@@H]1CS[C@@H](O)C[C@@H]1S	0.0

### C5H7ClN4O2S (±0.6 kcal/mol)

isomer	relative enthalpy (kcal/mol)
CC(=O)NNCSc1nonc1Cl	40.3
NS(=O)(=O)[C@@H]1Cc2nn[nH]c2[C@H]1Cl	0.0

### C13H19N3O2S (±0.3 kcal/mol)

isomer	relative enthalpy (kcal/mol)
CC[C@@]1(C(=O)N[C@H]2OCCc3[nH]cnc32)CCCS1	1.4
CC[C@@]1(C(=O)N[C@@H]2OCCc3[nH]cnc32)CCCS1	0.0

### C10H17NO3 (±0.2 kcal/mol)

isomer	relative enthalpy (kcal/mol)
COC(=O)[C@@H]1N[C@@H](C)O[C@H]2CCC[C@@H]21	4.5
COC(=O)[C@@H]1N[C@@H](C)O[C@@H]2CCC[C@H]21	3.4
COC(=O)[C@@H]1N[C@@H](C)O[C@@H]2CCC[C@@H]21	0.7
COC(=O)[C@@H]1N[C@@H](C)O[C@H]2CCC[C@H]21	0.0